# Computed enthalpies of isomers of C7H15NS (gas phase, 298.15 K, machine-learned potential, ±0.018 eV)

isomer: ΔH relative to the lowest isomer listed (eV)
CSC/C=C/CN(C)C: 1.183
CC/C=C/N(C)CSC: 0.948
C=CCC[C@@H](CN)CS: 0.778
C/N=C(\CSC)C(C)C: 0.587
CN(C)[C@@H]1CCC[C@@H]1S: 0.451
CC(C)N1CC[C@@H](S)C1: 0.312
CC(C)[C@@H]1CCSCN1: 0.033
CC(C)[C@@H]1NCCCS1: 0.000